Deprotonation enthalpies, calculated (isolated molecules, 298.15 K, machine-learned potential, ±2 kJ/mol)

NCOC(=O)C(N)Cc1ccccc1:

ion formed,atom,deprotonation enthalpy (kJ/mol)
NCOC(=O)[C-](N)Cc1ccccc1,C,1517
[NH-]C(Cc1ccccc1)C(=O)OCN,N,1595

NCOC(=O)C(N)F:

ion formed,atom,deprotonation enthalpy (kJ/mol)
NCOC(=O)[C-](N)F,C,1569